Calculated conformers (gas phase, atoms numbered as in the SMILES, hydrogens last, from a machine-learned potential, ±0.1 kcal/mol)

O/N=C/[C@H](N[C@@H]1NCCCO1)[C@@H]1CCCCC[C@@H]1C(F)(F)F:

| conformer | shape | ΔE (kcal/mol) |
| --- | --- | --- |
| 1 | H23-O1-N2-C3 179°; N2-C3-C4-N5 -118°; C3-C4-N5-C6 103°; C4-N5-C6-N7 -174°; C3-C4-C12-C13 -41°; N5 on C6 equatorial | 0.00 |
| 2 | H23-O1-N2-C3 179°; N2-C3-C4-N5 -111°; C3-C4-N5-C6 67°; C4-N5-C6-N7 -157°; C3-C4-C12-C13 -50°; N5 on C6 axial | 0.62 |
| 3 | H23-O1-N2-C3 -180°; N2-C3-C4-N5 -110°; C3-C4-N5-C6 66°; C4-N5-C6-N7 -158°; C3-C4-C12-C13 -51°; N5 on C6 axial | 1.38 |
| 4 | H23-O1-N2-C3 -180°; N2-C3-C4-N5 7°; C3-C4-N5-C6 73°; C4-N5-C6-N7 -172°; C3-C4-C12-C13 -172°; N5 on C6 axial | 3.21 |
| 5 | H23-O1-N2-C3 180°; N2-C3-C4-N5 7°; C3-C4-N5-C6 99°; C4-N5-C6-N7 75°; C3-C4-C12-C13 -171°; N5 on C6 equatorial; hydrogen bond N5-H···N2 2.19 Å | 4.86 |

O/N=C\[C@H](Nc1cnccn1)n1cccc1:

| conformer | shape | ΔE (kcal/mol) |
| --- | --- | --- |
| 1 | H17-O1-N2-C3 -179°; N2-C3-C4-N5 40°; C3-C4-N5-C6 160°; C4-N5-C6-C7 163°; C3-C4-N12-C13 52°; hydrogen bond N5-H···O1 2.05 Å | 0.00 |
| 2 | H17-O1-N2-C3 -176°; N2-C3-C4-N5 -70°; C3-C4-N5-C6 154°; C4-N5-C6-C7 -169°; C3-C4-N12-C13 74° | 0.54 |
| 3 | H17-O1-N2-C3 179°; N2-C3-C4-N5 -162°; C3-C4-N5-C6 157°; C4-N5-C6-C7 162°; C3-C4-N12-C13 41° | 0.82 |
| 4 | H17-O1-N2-C3 -179°; N2-C3-C4-N5 37°; C3-C4-N5-C6 62°; C4-N5-C6-C7 -164°; C3-C4-N12-C13 -144° | 1.39 |
| 5 | H17-O1-N2-C3 -180°; N2-C3-C4-N5 -157°; C3-C4-N5-C6 -72°; C4-N5-C6-C7 -157°; C3-C4-N12-C13 31° | 2.11 |

O/N=C/[C@H](Nc1conn1)c1nnn[nH]1:

| conformer | shape | ΔE (kcal/mol) |
| --- | --- | --- |
| 1 | H16-O1-N2-C3 -177°; N2-C3-C4-N5 -10°; C3-C4-N5-C6 145°; C4-N5-C6-C7 -141°; C3-C4-C11-N12 0°; hydrogen bond N5-H···N2 2.10 Å; hydrogen bond N15-H···N10 2.16 Å | 0.00 |
| 2 | H16-O1-N2-C3 -180°; N2-C3-C4-N5 -10°; C3-C4-N5-C6 159°; C4-N5-C6-C7 19°; C3-C4-C11-N12 -86° | 0.69 |
| 3 | H16-O1-N2-C3 179°; N2-C3-C4-N5 147°; C3-C4-N5-C6 87°; C4-N5-C6-C7 156°; C3-C4-C11-N12 149°; hydrogen bond N5-H···N12 2.18 Å; hydrogen bond N15-H···N2 2.22 Å | 1.26 |

O/N=C/[C@](O)(CCC[C@H]1CC[C@H]2C[C@H]2C1)c1cccs1:

| conformer | shape | ΔE (kcal/mol) |
| --- | --- | --- |
| 1 | H21-O1-N2-C3 180°; N2-C3-C4-O5 0°; C3-C4-O5-H23 5°; C3-C4-C6-C7 179°; C4-C6-C7-C8 177°; hydrogen bond O5-H···N2 2.01 Å | 0.00 |
| 2 | H21-O1-N2-C3 179°; N2-C3-C4-O5 -1°; C3-C4-O5-H23 5°; C3-C4-C6-C7 60°; C4-C6-C7-C8 175°; hydrogen bond O5-H···N2 2.02 Å | 0.29 |
| 3 | H21-O1-N2-C3 180°; N2-C3-C4-O5 0°; C3-C4-O5-H23 4°; C3-C4-C6-C7 180°; C4-C6-C7-C8 -178°; hydrogen bond O5-H···N2 2.01 Å | 0.39 |
| 4 | H21-O1-N2-C3 179°; N2-C3-C4-O5 -3°; C3-C4-O5-H23 7°; C3-C4-C6-C7 165°; C4-C6-C7-C8 69°; hydrogen bond O5-H···N2 2.00 Å | 1.08 |
| 5 | H21-O1-N2-C3 -179°; N2-C3-C4-O5 -12°; C3-C4-O5-H23 31°; C3-C4-C6-C7 -63°; C4-C6-C7-C8 -174°; hydrogen bond O5-H···N2 2.15 Å | 1.12 |

O/N=C/[C@](O)(CCC[C@@H]1CC[C@@H]2C[C@@H]2C1)c1cccs1:

| conformer | shape | ΔE (kcal/mol) |
| --- | --- | --- |
| 1 | H21-O1-N2-C3 180°; N2-C3-C4-O5 1°; C3-C4-O5-H23 1°; C3-C4-C6-C7 -180°; C4-C6-C7-C8 -176°; hydrogen bond O5-H···N2 2.01 Å | 0.00 |
| 2 | H21-O1-N2-C3 179°; N2-C3-C4-O5 -1°; C3-C4-O5-H23 3°; C3-C4-C6-C7 61°; C4-C6-C7-C8 177°; hydrogen bond O5-H···N2 2.02 Å | 0.16 |
| 3 | H21-O1-N2-C3 -180°; N2-C3-C4-O5 -2°; C3-C4-O5-H23 4°; C3-C4-C6-C7 58°; C4-C6-C7-C8 173°; hydrogen bond O5-H···N2 2.02 Å | 0.17 |
| 4 | H21-O1-N2-C3 180°; N2-C3-C4-O5 -1°; C3-C4-O5-H23 4°; C3-C4-C6-C7 58°; C4-C6-C7-C8 169°; hydrogen bond O5-H···N2 2.02 Å | 0.18 |
| 5 | H21-O1-N2-C3 180°; N2-C3-C4-O5 -2°; C3-C4-O5-H23 11°; C3-C4-C6-C7 51°; C4-C6-C7-C8 64°; hydrogen bond O5-H···N2 2.03 Å | 1.72 |

O/N=C\C(O)(O)n1cccc1Cc1ccnnc1:

| conformer | shape | ΔE (kcal/mol) |
| --- | --- | --- |
| 1 | H19-O1-N2-C3 163°; N2-C3-C4-O5 -15°; C3-C4-O5-H21 25°; C3-C4-O6-H22 -174°; C3-C4-N7-C8 -77°; hydrogen bond O5-H···O1 1.78 Å | 0.00 |
| 2 | H19-O1-N2-C3 178°; N2-C3-C4-O5 -41°; C3-C4-O5-H21 44°; C3-C4-O6-H22 -174°; C3-C4-N7-C8 -86°; hydrogen bond O5-H···O1 1.85 Å | 1.00 |
| 3 | H19-O1-N2-C3 -177°; N2-C3-C4-O5 -76°; C3-C4-O5-H21 178°; C3-C4-O6-H22 -49°; C3-C4-N7-C8 -92°; hydrogen bond O6-H···O1 1.92 Å | 2.07 |
| 4 | H19-O1-N2-C3 179°; N2-C3-C4-O5 -48°; C3-C4-O5-H21 48°; C3-C4-O6-H22 -169°; C3-C4-N7-C8 90°; hydrogen bond O5-H···O1 1.90 Å | 2.19 |
| 5 | H19-O1-N2-C3 179°; N2-C3-C4-O5 -168°; C3-C4-O5-H21 173°; C3-C4-O6-H22 53°; C3-C4-N7-C8 27°; hydrogen bond O6-H···O1 1.97 Å | 2.55 |